Relaxed molecules, calculated positions (Å). Atoms in no particular order

Positions:
H1 1.373 1.547 -1.045
H2 1.224 0.133 -2.059
C3 1.256 0.462 -1.019
C4 -1.134 -0.331 -1.118
F5 -3.664 -0.752 1.419
H6 0.611 0.581 1.626
H7 -1.580 0.073 2.694
C8 3.425 0.587 0.159
C9 -2.361 -0.625 -0.529
C10 -1.438 -0.034 1.628
H11 -1.019 -0.450 -2.188
C12 -0.223 0.252 1.021
O13 4.279 1.250 0.590
H14 -3.202 -0.973 -1.111
C15 -0.057 0.112 -0.357
C16 -2.486 -0.468 0.836
H17 2.546 -1.216 -0.216
C18 2.453 -0.147 -0.332

Bonds of each atom but hydrogen, with their lengths:
C3: H1 1.092, H2 1.091, C15 1.512, C18 1.509
C4: C9 1.392, H11 1.083, C15 1.391
F5: C16 1.345
C8: O13 1.164, C18 1.313
C9: C4 1.392, H14 1.080, C16 1.380
C10: H7 1.081, C12 1.388, C16 1.383
C12: H6 1.082, C10 1.388, C15 1.395
O13: C8 1.164
C15: C3 1.512, C4 1.391, C12 1.395
C16: F5 1.345, C9 1.380, C10 1.383
C18: C3 1.509, C8 1.313, H17 1.079

Double bonds: C8=O13, C8=C18
Aromatic bonds: C4:C9, C4:C15, C9:C16, C10:C12, C10:C16, C12:C15

SMILES: O=C=CCc1ccc(F)cc1

Atoms in the order of the SMILES: O13, C8, C18, C3, C15, C12, C10, C16, F5, C9, C4


Positions:
O1 1.203 0.844 -1.314
C2 0.097 -0.488 0.675
H3 -2.124 -0.269 -1.255
H4 2.120 0.024 1.200
H5 -0.757 -0.909 -2.234
Cl6 0.550 -2.072 0.037
Br7 1.165 -0.973 3.269
H8 0.868 1.078 1.913
C9 1.127 0.061 1.635
O10 -0.696 1.855 -0.068
H11 -0.883 -0.572 1.141
C12 -1.207 -0.030 -1.788
H13 -1.396 0.734 -2.540
S14 -0.067 0.715 -0.669

Bonds of each atom but hydrogen, with their lengths:
O1: S14 1.430
C2: Cl6 1.767, C9 1.511, H11 1.088, S14 1.811
Cl6: C2 1.767
Br7: C9 1.934
C9: C2 1.511, H4 1.085, Br7 1.934, H8 1.086
O10: S14 1.434
C12: H3 1.087, H5 1.084, H13 1.089, S14 1.763
S14: O1 1.430, C2 1.811, O10 1.434, C12 1.763

Double bonds: O1=S14, O10=S14

SMILES: CS(=O)(=O)[C@@H](Cl)CBr

Atoms in the order of the SMILES: C12, S14, O10, O1, C2, Cl6, C9, Br7